**Electron affinities of radicals (computed, isolated molecules, 298.15 K, from a machine-learned potential, ±0.5 kcal/mol)**

radical	anion	electron affinity (kcal/mol)
[C]#CCC(Br)CCCOC	[C-]#CCC(Br)CCCOC	75.4
[C]#CCCC(Br)Br	[C-]#CCCC(Br)Br	76.2
[C]#CCC(Br)CCC(=C)C	[C-]#CCC(Br)CCC(=C)C	78.0
[C]#CC(Br)CC	[C-]#CC(Br)CC	80.2